## Computed conformers (isolated molecules, atoms numbered as in the SMILES, hydrogens last, ±0.1 kcal/mol)

### COc1cccc(N(CCO)C(=O)C2CCCCC2)n1

conformer: shape | energy above the lowest (kcal/mol)
- 1: C1-O2-C3-C4 -179°; C6-C7-N8-C9 -118°; C7-N8-C9-C10 84°; N8-C9-C10-O11 57°; C9-C10-O11-H31 17°; C12 on C14 axial; hydrogen bond O11-H···O13 1.96 Å | 0.00
- 2: C1-O2-C3-C4 -180°; C6-C7-N8-C9 -166°; C7-N8-C9-C10 81°; N8-C9-C10-O11 -179°; C9-C10-O11-H31 177°; C12 on C14 equatorial | 2.52
- 3: C1-O2-C3-C4 180°; C6-C7-N8-C9 -123°; C7-N8-C9-C10 -101°; N8-C9-C10-O11 72°; C9-C10-O11-H31 -32°; hydrogen bond O11-H···N20 1.94 Å | 3.49
- 4: C1-O2-C3-C4 -179°; C6-C7-N8-C9 -170°; C7-N8-C9-C10 -80°; N8-C9-C10-O11 -175°; C9-C10-O11-H31 -73°; C12 on C14 equatorial | 4.07
- 5: C1-O2-C3-C4 0°; C6-C7-N8-C9 -55°; C7-N8-C9-C10 -89°; N8-C9-C10-O11 -85°; C9-C10-O11-H31 32°; C12 on C14 axial; hydrogen bond O11-H···O13 1.87 Å | 4.57

### O=C(O)/C(=N/O)C1(Cl)CCCC1

- 1: O1-C2-O3-H13 178°; O1-C2-C4-N5 -175°; C4-N5-O6-H14 -179°; C2-C4-C7-Cl8 -78°; hydrogen bond O3-H···N5 1.95 Å | 0.00
- 2: O1-C2-O3-H13 3°; O1-C2-C4-N5 -143°; C4-N5-O6-H14 -177°; C2-C4-C7-Cl8 -99° | 1.24
- 3: O1-C2-O3-H13 -179°; O1-C2-C4-N5 177°; C4-N5-O6-H14 -178°; C2-C4-C7-Cl8 -118°; hydrogen bond O3-H···N5 1.92 Å | 2.04
- 4: O1-C2-O3-H13 -2°; O1-C2-C4-N5 132°; C4-N5-O6-H14 -178°; C2-C4-C7-Cl8 -115° | 2.13
- 5: O1-C2-O3-H13 -1°; O1-C2-C4-N5 -97°; C4-N5-O6-H14 -180°; C2-C4-C7-Cl8 12° | 2.68